Conformers of CCCC(=O)OC(=O)CCOC, computed (gas phase, atoms numbered as in the SMILES, hydrogens last, from a machine-learned potential, ±0.4 kJ/mol)

{"conformer": "1", "shape": "C1-C2-C3-C4 -180°; C2-C3-C4-O5 4°; C3-C4-O6-C7 -151°; C4-O6-C7-O8 29°; O6-C7-C9-C10 -175°", "delta_e_kj_per_mol": 0.00}
{"conformer": "2", "shape": "C1-C2-C3-C4 67°; C2-C3-C4-O5 27°; C3-C4-O6-C7 -42°; C4-O6-C7-O8 -11°; O6-C7-C9-C10 179°", "delta_e_kj_per_mol": 1.11}
{"conformer": "3", "shape": "C1-C2-C3-C4 57°; C2-C3-C4-O5 -123°; C3-C4-O6-C7 170°; C4-O6-C7-O8 -53°; O6-C7-C9-C10 -93°", "delta_e_kj_per_mol": 2.80}
{"conformer": "4", "shape": "C1-C2-C3-C4 180°; C2-C3-C4-O5 -100°; C3-C4-O6-C7 -171°; C4-O6-C7-O8 -124°; O6-C7-C9-C10 -135°", "delta_e_kj_per_mol": 4.01}
{"conformer": "5", "shape": "C1-C2-C3-C4 69°; C2-C3-C4-O5 14°; C3-C4-O6-C7 172°; C4-O6-C7-O8 144°; O6-C7-C9-C10 -154°", "delta_e_kj_per_mol": 6.44}